**Acidities of C#CCOC=O (calculated, gas phase, 298.15 K, ±0.018 eV)**

ion formed,atom,deprotonation enthalpy (eV)
[C-]#CCOC=O,C,15.930